Computed positions (Å), relaxed molecules. Atoms in the order of the SMILES, hydrogens last

CC(C)(C)CO[SiH2]CF:

atom	x (Å)	y (Å)	z (Å)
C1	-0.565	-0.043	2.250
C2	-0.116	-0.859	1.042
C3	0.953	-1.864	1.463
C4	-1.307	-1.592	0.433
C5	0.509	0.060	0.002
O6	-0.446	1.019	-0.449
Si7	-0.049	2.259	-1.430
C8	0.380	1.663	-3.163
F9	1.526	0.852	-3.104
H10	-1.008	-0.693	3.005
H11	0.282	0.472	2.707
H12	-1.304	0.702	1.962
H13	0.553	-2.551	2.209
H14	1.294	-2.455	0.611
H15	1.818	-1.362	1.898
H16	-2.066	-0.884	0.105
H17	-0.997	-2.187	-0.427
H18	-1.755	-2.263	1.166
H19	0.862	-0.530	-0.848
H20	1.370	0.579	0.438
H21	1.124	2.987	-0.902
H22	-1.229	3.135	-1.521
H23	-0.421	1.068	-3.604
H24	0.593	2.492	-3.840

CS/N=C\C=C\CC(C)=O:

atom	x (Å)	y (Å)	z (Å)
C1	-0.218	4.802	-1.670
S2	0.310	3.185	-1.112
N3	-1.146	2.374	-1.396
C4	-1.236	1.125	-1.106
C5	-0.213	0.269	-0.526
C6	-0.436	-1.029	-0.287
C7	0.574	-1.949	0.309
C8	0.014	-2.808	1.432
C9	1.031	-3.455	2.334
O10	-1.175	-2.967	1.580
H11	-1.022	5.176	-1.042
H12	-0.537	4.754	-2.707
H13	0.649	5.455	-1.582
H14	-2.197	0.665	-1.320
H15	0.747	0.712	-0.284
H16	-1.404	-1.459	-0.516
H17	0.939	-2.655	-0.446
H18	1.451	-1.404	0.663
H19	1.482	-2.688	2.965
H20	1.834	-3.905	1.750
H21	0.552	-4.202	2.959

Double bonds: N3=C4, C5=C6, C8=O10

N3=C4 Z: S2 and C5 on the same side
C5=C6 E: C4 and C7 on opposite sides